Computed isomers (isolated molecules, 298.15 K)

**C5H12BNO2S (±0.02 eV)**

| isomer | enthalpy above the lowest of these (eV) |
| --- | --- |
| CS/C=C/N(C)CB(O)O | 1.663 |
| CSCN(C)/C=C/B(O)O | 1.331 |
| OB(O)C1(S)CCNCC1 | 0.811 |
| N[C@H]1C[C@@H](B(O)O)CCS1 | 0.526 |
| N[C@H]1CC[C@@H](SB(O)O)C1 | 0.000 |

**C10H12O (±0.009 eV)**

| isomer | enthalpy above the lowest of these (eV) |
| --- | --- |
| OC/C=C\Cc1ccccc1 | 0.083 |
| OC/C=C/Cc1ccccc1 | 0.000 |

**C9H15NOS (±0.01 eV)**

| isomer | enthalpy above the lowest of these (eV) |
| --- | --- |
| C1CS[C@H]2NC[C@@]23CCO[C@@H]3C1 | 1.183 |
| C1CS[C@H]2NC[C@@]23CCO[C@H]3C1 | 0.160 |
| C1CS[C@H]2NC[C@]23CCO[C@@H]3C1 | 0.036 |
| C1CS[C@H]2NC[C@]23CCO[C@H]3C1 | 0.000 |

**C15H14O2 (±0.012 eV)**

| isomer | enthalpy above the lowest of these (eV) |
| --- | --- |
| OC/C=C\c1cccc(Oc2ccccc2)c1 | 0.091 |
| OC/C=C/c1cccc(Oc2ccccc2)c1 | 0.000 |

**C6H10O2S (±0.018 eV)**

| isomer | enthalpy above the lowest of these (eV) |
| --- | --- |
| CC#CCOCOCS | 3.264 |
| COC(=S)CCC(C)=O | 1.036 |
| CCCSC(=O)CC=O | 0.829 |
| C=C(C)CSCC(=O)O | 0.625 |
| O=C(O)[C@H]1CCC[C@@H]1S | 0.019 |
| O=C(O)[C@H]1CCCCS1 | 0.000 |

**C17H21N5O (±0.014 eV)**

| isomer | enthalpy above the lowest of these (eV) |
| --- | --- |
| C[C@H]1CC[C@@H](N)[C@H]1Cc1ncccc1C(=O)Nc1ccnnc1 | 0.267 |
| C[C@H]1CC[C@H](N)[C@H]1Cc1ncccc1C(=O)Nc1ccnnc1 | 0.216 |
| C[C@H]1CC[C@H](N)[C@@H]1Cc1ncccc1C(=O)Nc1ccnnc1 | 0.042 |
| C[C@H]1CC[C@@H](N)[C@@H]1Cc1ncccc1C(=O)Nc1ccnnc1 | 0.000 |